Calculated conformers (gas phase, atoms numbered as in the SMILES, hydrogens last, from a machine-learned potential, ±0.1 kcal/mol)

C=CCC[SiH2]C(N)=O

conformer	shape	energy above the lowest (kcal/mol)
1	C1-C2-C3-C4 120°; C2-C3-C4-Si5 -56°; C3-C4-Si5-C6 79°; C4-Si5-C6-N7 -142°; Si5-C6-N7-H18 13°	0.00
2	C1-C2-C3-C4 -118°; C2-C3-C4-Si5 57°; C3-C4-Si5-C6 45°; C4-Si5-C6-N7 -138°; Si5-C6-N7-H18 178°	0.02
3	C1-C2-C3-C4 -120°; C2-C3-C4-Si5 -178°; C3-C4-Si5-C6 60°; C4-Si5-C6-N7 -142°; Si5-C6-N7-H18 4°	0.46
4	C1-C2-C3-C4 0°; C2-C3-C4-Si5 180°; C3-C4-Si5-C6 -58°; C4-Si5-C6-N7 142°; Si5-C6-N7-H18 -4°	0.67
5	C1-C2-C3-C4 -119°; C2-C3-C4-Si5 179°; C3-C4-Si5-C6 -64°; C4-Si5-C6-N7 -129°; Si5-C6-N7-H18 -179°	0.80

C(=N/[C@H]1CCC[C@H]2SOC[C@H]21)/[C@H]1CCOC1

conformer	shape	energy above the lowest (kcal/mol)
1	C1-N2-C3-C4 86°; N2-C1-C12-C13 132°; N2 on C3 equatorial; S8 on C7 equatorial; C10 on C11 axial	0.00
2	C1-N2-C3-C4 151°; N2-C1-C12-C13 118°; N2 on C3 equatorial; S8 on C7 equatorial; C10 on C11 axial	0.67
3	C1-N2-C3-C4 93°; N2-C1-C12-C13 108°; N2 on C3 equatorial; S8 on C7 equatorial; C10 on C11 axial	0.82

CC(C)N1CC[C@H](CO)CC1=O

conformer	shape	energy above the lowest (kcal/mol)
1	C1-C2-N4-C5 -63°; C6-C7-C8-O9 -59°; C7-C8-O9-H27 -69°; hydrogen bond O9-H···O12 2.27 Å	0.00
2	C1-C2-N4-C5 -73°; C6-C7-C8-O9 63°; C7-C8-O9-H27 180°	0.39
3	C1-C2-N4-C5 -73°; C6-C7-C8-O9 62°; C7-C8-O9-H27 71°	0.66
4	C1-C2-N4-C5 53°; C6-C7-C8-O9 178°; C7-C8-O9-H27 177°	1.10
5	C1-C2-N4-C5 -106°; C6-C7-C8-O9 -58°; C7-C8-O9-H27 -175°	1.77

N=C(CCl)[N+](=O)[O-]

conformer	shape	energy above the lowest (kcal/mol)
1	N1-C2-C3-Cl4 -107°; N1-C2-N5-O6 -170°	0.00
2	N1-C2-C3-Cl4 -2°; N1-C2-N5-O6 -180°	0.85
3	N1-C2-C3-Cl4 -1°; N1-C2-N5-O6 -176°	2.00